Calculated electron affinities of radicals (isolated molecules, 298.15 K, machine-learned potential, ±0.6 kcal/mol)

radical,anion,electron affinity (kcal/mol)
[C]#Cc1cncc(Cc2ccccc2)c1,[C-]#Cc1cncc(Cc2ccccc2)c1,78.8
COC(=O)OCc1ccc([NH])cc1,COC(=O)OCc1ccc([NH-])cc1,44.7
[CH2]C(=O)OC1CCC(C(C)=O)CC1,[CH2-]C(=O)OC1CCC(C(C)=O)CC1,43.9
CC(=O)OC1CC[C](C(C)=O)CC1,CC(=O)OC1CC[C-](C(C)=O)CC1,39.4
[CH2]C(=O)C1CCC(OC(C)=O)CC1,[CH2-]C(=O)C1CCC(OC(C)=O)CC1,47.3
CN(C)CSC(=O)[CH]c1ccc([N+](=O)[O-])cc1,CN(C)CSC(=O)[CH-]c1ccc([N+](=O)[O-])cc1,69.8
[O]CC1CN(CO)CCO1,[O-]CC1CN(CO)CCO1,49.5
[O]CN1CCOC(CO)C1,[O-]CN1CCOC(CO)C1,54.4
[C]#Cc1cccc(CC)n1,[C-]#Cc1cccc(CC)n1,76.7